# Computed heats of reaction (gas phase, 298.15 K, ±0.03 eV)

reaction	type	reaction enthalpy (eV)	Gibbs energy of reaction (eV)
CS(=O)(=O)CSCF + chlorine, ClCl → O=S(=O)(CCl)CSCF + hydrogen chloride, Cl	chlorination of a saturated carbon	-0.999	-0.969